**Calculated proton affinities of COCC=CCOC(C)=O (gas phase, 298.15 K, from a machine-learned potential, ±2 kJ/mol)**

ion formed: atom | proton affinity (kJ/mol)
COCC=CCOC(C)=[OH+]: O | 905.0
C[OH+]CC=CCOC(C)=O: O | 862.5